Computed bond strengths of CN(C)C(O)OB(O)n1nnnc1CC=NO (gas phase, 298.15 K, from a machine-learned potential, ±0.6 kcal/mol)

bond,radicals formed,bond dissociation enthalpy (kcal/mol)
B-O,CN(C)C(O)O[B]n1nnnc1CC=NO + hydroxyl radical ([OH]),153.5
B-O,CN(C)C([O])O + O[B]n1nnnc1CC=NO,139.2
B-N,CN(C)C(O)O[B]O + ON=CCC1=NN=N[N]1,134.4
O-H,CN(C)C([O])OB(O)n1nnnc1CC=NO + hydrogen atom ([H]),110.5
O-H,CN(C)C(O)OB([O])n1nnnc1CC=NO + hydrogen atom ([H]),109.6
C-H,CN(C)C(O)OB(O)n1nnnc1C[C]=NO + hydrogen atom ([H]),106.1
C-O,CN(C)[CH]O + [O]B(O)n1nnnc1CC=NO,104.4
C-O,CN(C)[CH]OB(O)n1nnnc1CC=NO + hydroxyl radical ([OH]),101.4
C-C,CN(C)C(O)OB(O)n1[c]nnn1 + [CH2]C=NO,99.2
C-H,[CH2]N(C)C(O)OB(O)n1nnnc1CC=NO + hydrogen atom ([H]),96.9
C-H,CN(C)[C](O)OB(O)n1nnnc1CC=NO + hydrogen atom ([H]),96.4
C-N,C[N]C + O[CH]OB(O)n1nnnc1CC=NO,87.5
C-C,[CH2]c1nnnn1B(O)OC(O)N(C)C + [CH]=NO,87.4
O-H,CN(C)C(O)OB(O)n1nnnc1CC=N[O] + hydrogen atom ([H]),85.1
C-N,methyl radical ([CH3]) + C[N]C(O)OB(O)n1nnnc1CC=NO,82.9
C-H,CN(C)C(O)OB(O)n1nnnc1[CH]C=NO + hydrogen atom ([H]),81.7
N-O,CN(C)C(O)OB(O)n1nnnc1CC=[N] + hydroxyl radical ([OH]),61.3